Calculated isomers (gas phase, 298.15 K, ±0.8 kJ/mol)

**C3H4F3N**

isomer: relative enthalpy (kJ/mol)
N/C=C\C(F)(F)F: 2
N/C=C/C(F)(F)F: 0

**C14H18ClN3O4S2**

C=Cc1cc(SC)c([C@@](O)([C@@H]2S[C@H](Cl)CC[C@H]2C(N)=O)[N+](=O)[O-])[nH]1: 9
C=Cc1cc(SC)c([C@@](O)([C@@H]2S[C@@H](Cl)CC[C@H]2C(N)=O)[N+](=O)[O-])[nH]1: 8
C=Cc1cc(SC)c([C@@](O)([C@H]2S[C@@H](Cl)CC[C@@H]2C(N)=O)[N+](=O)[O-])[nH]1: 5
C=Cc1cc(SC)c([C@@](O)([C@@H]2S[C@@H](Cl)CC[C@@H]2C(N)=O)[N+](=O)[O-])[nH]1: 0

**C7H11ClO2**

C=C[C@@H](OC)OC/C=C\Cl: 2
C=C[C@@H](OC)OC/C=C/Cl: 0